# Geometry and vibrations of C[C@@H]([C@H]1CCCc2cccc(C(F)(F)F)c2C1)n1cnnc1, C16H18F3N3 (computed, isolated molecules, Å, at the energy minimum)

Vibrational wavenumbers, cm⁻¹: 23, 35, 57, 66, 73, 87, 120, 147, 182, 192, 224, 236, 251, 265, 289, 306, 333, 342, 353, 390, 421, 452, 478, 490, 518, 534, 562, 576, 608, 646, 654, 661, 688, 692, 734, 764, 807, 814, 826, 841, 851, 857, 886, 919, 919, 941, 954, 971, 998, 1000, 1016, 1018, 1049, 1085, 1089, 1106, 1108, 1118, 1141, 1152, 1157, 1180, 1195, 1207, 1218, 1228, 1230, 1239, 1247, 1276, 1301, 1314, 1320, 1336, 1341, 1349, 1370, 1375, 1380, 1388, 1393, 1415, 1421, 1445, 1488, 1490, 1492, 1497, 1502, 1504, 1511, 1512, 1521, 1553, 1640, 1649, 3017, 3024, 3026, 3030, 3046, 3051, 3060, 3073, 3079, 3088, 3132, 3136, 3146, 3176, 3203, 3226, 3261, 3277
Zero-point energy: 853 kJ/mol
Entropy at 298.15 K (vibrations below 60 cm^-1 counted as 60): 582.6 J/(mol K)
Rotational constants (GHz): 0.427, 0.208, 0.167

40
C[C@@H]([C@H]1CCCc2cccc(C(F)(F)F)c2C1)n1cnnc1 C16H18F3N3
F -3.59 -2.51 1.43
H 2.00 -2.42 1.91
C 0.41 0.60 0.55
C -0.28 0.82 -2.53
H 0.68 2.09 2.86
C -1.33 -0.67 -0.79
H 0.76 2.67 -2.23
H -2.78 0.72 -3.52
H 1.96 1.06 -0.85
C -1.45 0.07 -1.97
H 0.78 -1.02 -0.83
C -2.69 0.15 -2.60
N 2.52 -0.38 1.45
H 3.87 1.14 0.76
C 1.29 0.33 1.79
C 0.19 1.97 -1.63
H -4.76 -0.41 -2.59
C -2.47 -1.30 -0.26
C 1.60 1.58 2.60
H 1.40 2.45 0.06
H 2.23 2.28 2.05
H 0.56 0.15 -2.72
H -4.56 -1.70 -0.48
N 4.54 -0.87 0.74
H -0.69 2.51 -1.26
H 0.73 -0.35 2.43
C 0.02 -0.74 -0.11
H 2.12 1.31 3.52
H -0.57 1.23 -3.50
C -3.81 -0.49 -2.08
C 2.73 -1.73 1.54
N 3.93 -2.04 1.12
H -0.50 1.07 0.94
C -3.70 -1.21 -0.91
H 0.02 -1.52 0.64
C 1.07 1.55 -0.45
F -1.60 -3.14 0.94
F -1.91 -1.31 2.03
C -2.39 -2.07 1.03
C 3.69 0.10 0.95